## Conformers, calculated (isolated molecules, atoms numbered as in the SMILES, hydrogens last, from a machine-learned potential, ±0.004 eV)

### COC[C@@H]1C[C@@H]1/C=C/CF

conformer,shape,ΔE (eV)
1,C1-O2-C3-C4 -180°; O2-C3-C4-C5 148°; C5-C6-C7-C8 18°; C7-C8-C9-F10 116°,0.000
2,C1-O2-C3-C4 -71°; O2-C3-C4-C5 168°; C5-C6-C7-C8 149°; C7-C8-C9-F10 -116°,0.026
3,C1-O2-C3-C4 178°; O2-C3-C4-C5 15°; C5-C6-C7-C8 150°; C7-C8-C9-F10 119°,0.026
4,C1-O2-C3-C4 -179°; O2-C3-C4-C5 -80°; C5-C6-C7-C8 19°; C7-C8-C9-F10 118°,0.049
5,C1-O2-C3-C4 180°; O2-C3-C4-C5 159°; C5-C6-C7-C8 -117°; C7-C8-C9-F10 0°,0.069

### COC[C@@H]1C[C@H]1/C=C\CF

conformer,shape,ΔE (eV)
1,C1-O2-C3-C4 -66°; O2-C3-C4-C5 161°; C5-C6-C7-C8 -153°; C7-C8-C9-F10 -110°,0.000
2,C1-O2-C3-C4 179°; O2-C3-C4-C5 151°; C5-C6-C7-C8 -151°; C7-C8-C9-F10 123°,0.003
3,C1-O2-C3-C4 -66°; O2-C3-C4-C5 161°; C5-C6-C7-C8 -154°; C7-C8-C9-F10 122°,0.007
4,C1-O2-C3-C4 179°; O2-C3-C4-C5 150°; C5-C6-C7-C8 124°; C7-C8-C9-F10 -121°,0.020
5,C1-O2-C3-C4 178°; O2-C3-C4-C5 152°; C5-C6-C7-C8 -48°; C7-C8-C9-F10 113°,0.063

### COC[C@@H]1C[C@@H]1/C=C/N(C)C

conformer,shape,ΔE (eV)
1,C1-O2-C3-C4 -180°; O2-C3-C4-C5 151°; C5-C6-C7-C8 28°; C7-C8-N9-C10 -8°,0.000
2,C1-O2-C3-C4 180°; O2-C3-C4-C5 151°; C5-C6-C7-C8 33°; C7-C8-N9-C10 144°,0.003
3,C1-O2-C3-C4 -177°; O2-C3-C4-C5 160°; C5-C6-C7-C8 -120°; C7-C8-N9-C10 10°,0.018
4,C1-O2-C3-C4 -179°; O2-C3-C4-C5 -81°; C5-C6-C7-C8 32°; C7-C8-N9-C10 8°,0.037
5,C1-O2-C3-C4 69°; O2-C3-C4-C5 -94°; C5-C6-C7-C8 29°; C7-C8-N9-C10 -145°,0.060